A distorted molecule, calculated positions (Å) and forces (eV/Å, ±0.009). Atoms in the order of the SMILES, hydrogens last

## O[C@@H](F)/C=C/S

Energy above the relaxed shape: 2.241 eV

O1: at (1.167, 0.219, 1.336); force (5.571, 1.816, 0.586)
C2: at (1.232, -0.013, -0.025); force (-3.120, -3.030, 2.178)
F3: at (1.858, -1.192, -0.225); force (1.501, -3.196, 0.023)
C4: at (-0.136, -0.284, -0.500); force (-1.480, 5.943, 8.918)
C5: at (-1.205, 0.307, 0.181); force (2.623, -1.818, -0.385)
S6: at (-2.871, 0.236, -0.134); force (-0.475, -0.712, -2.303)
H7: at (2.255, 0.462, 1.534); force (-4.757, -0.991, -0.247)
H8: at (1.907, 0.498, -0.545); force (1.736, 4.036, -2.063)
H9: at (-0.348, -0.543, -1.354); force (-1.338, -3.222, -8.851)
H10: at (-1.026, 0.658, 1.168); force (0.243, 0.589, 0.588)
H11: at (-2.703, -0.278, -1.450); force (-0.504, 0.583, 1.557)